Conformers, computed (gas phase, atoms numbered as in the SMILES, hydrogens last, machine-learned potential, ±0.4 kJ/mol):

OC[C@H]1NCC[C@@]1(/C=N\c1ccc(Cl)[nH]1)C(F)(F)F:

conformer,shape,relative energy (kJ/mol)
1,H20-O1-C2-C3 -179°; O1-C2-C3-N4 58°; C6-C7-C8-N9 -58°; C8-N9-C10-C11 173°; C6-C7-C16-F17 176°; hydrogen bond N15-H···N4 1.77 Å,0.0
2,H20-O1-C2-C3 -45°; O1-C2-C3-N4 66°; C6-C7-C8-N9 -51°; C8-N9-C10-C11 -10°; C6-C7-C16-F17 57°,10.3
3,H20-O1-C2-C3 -44°; O1-C2-C3-N4 65°; C6-C7-C8-N9 -71°; C8-N9-C10-C11 60°; C6-C7-C16-F17 59°,14.2
4,H20-O1-C2-C3 171°; O1-C2-C3-N4 171°; C6-C7-C8-N9 -36°; C8-N9-C10-C11 -64°; C6-C7-C16-F17 179°,19.5

CS(=O)(=O)N(N)C(=O)O:

conformer,shape,relative energy (kJ/mol)
1,C1-S2-N5-N6 -63°; S2-N5-N6-H13 -104°; S2-N5-C7-O8 -156°; N5-C7-O9-H15 -3°; hydrogen bond N6-H···O8 2.11 Å; hydrogen bond O9-H···O3 1.72 Å,0.0
2,C1-S2-N5-N6 -140°; S2-N5-N6-H13 69°; S2-N5-C7-O8 -18°; N5-C7-O9-H15 -2°,3.6
3,C1-S2-N5-N6 134°; S2-N5-N6-H13 -58°; S2-N5-C7-O8 15°; N5-C7-O9-H15 -179°,15.0
4,C1-S2-N5-N6 129°; S2-N5-N6-H13 -59°; S2-N5-C7-O8 -152°; N5-C7-O9-H15 -176°,23.3

C=C/C=C/[C@H]1C[C@@H]1CN:

conformer,shape,relative energy (kJ/mol)
1,C1-C2-C3-C4 -180°; C3-C4-C5-C6 -93°; C6-C7-C8-N9 -155°; C7-C8-N9-H21 179°,0.0
2,C1-C2-C3-C4 179°; C3-C4-C5-C6 17°; C6-C7-C8-N9 82°; C7-C8-N9-H21 63°,0.1
3,C1-C2-C3-C4 180°; C3-C4-C5-C6 17°; C6-C7-C8-N9 -155°; C7-C8-N9-H21 179°,0.3
4,C1-C2-C3-C4 180°; C3-C4-C5-C6 18°; C6-C7-C8-N9 85°; C7-C8-N9-H21 -61°,0.8
5,C1-C2-C3-C4 -180°; C3-C4-C5-C6 -90°; C6-C7-C8-N9 81°; C7-C8-N9-H21 62°,1.1